Calculated enthalpies of isomers (gas phase, 298.15 K)

C7H11NO (±1.7 kJ/mol):

isomer: relative enthalpy (kJ/mol)
- C=C[C@H](OC=N)C1CC1: 45
- C=C[C@H](OC=N)C(=C)C: 12
- C=CC(C=C)OC(C)=N: 2
- C=C[C@H](OC#N)C(C)C: 0

C7H13FOS (±0.8 kJ/mol):

- OCC[C@H]1CSC[C@H](F)C1: 9
- OCC[C@H]1CSC[C@@H](F)C1: 0